Calculated enthalpies of isomers (gas phase, 298.15 K)

**C7H11ClF3N (±0.5 kcal/mol)**

| isomer | enthalpy above the lowest of these (kcal/mol) |
| --- | --- |
| FC(F)(F)[C@H]1CCN[C@H](Cl)CC1 | 0.0 |
| FC(F)(F)[C@H]1CCC[C@@H](Cl)CN1 | 4.5 |

**C15H17ClN6O2 (±1 kcal/mol)**

| isomer | enthalpy above the lowest of these (kcal/mol) |
| --- | --- |
| C=Cc1c([C@](O)(Cl)c2ccn[nH]2)nc([C@H](C)c2cn[nH]c2)n1CO | 0.0 |
| COc1cc(Cl)c(Cc2ccc3nnn(CCO)c3c2)c(NN)n1 | 8.0 |

**C8H6F3NO3 (±0.2 kcal/mol)**

| isomer | enthalpy above the lowest of these (kcal/mol) |
| --- | --- |
| O=C(Cc1ccco1)O/N=C/C(F)(F)F | 0.0 |
| O=C(Cc1ccco1)O/N=C\C(F)(F)F | 1.5 |

**C10H12F3N2O2PS (±0.3 kcal/mol)**

| isomer | enthalpy above the lowest of these (kcal/mol) |
| --- | --- |
| CP(C)[C@]1(NC(=O)c2ccc[nH]2)S[C@H]1OC(F)(F)F | 0.0 |
| CP(C)[C@]1(NC(=O)c2ccc[nH]2)S[C@@H]1OC(F)(F)F | 0.7 |